# Electron affinities of radicals, calculated (isolated molecules, 298.15 K, machine-learned potential, ±1.8 kJ/mol)

| radical | anion | electron affinity (kJ/mol) |
| --- | --- | --- |
| CN[CH]C(=O)O | CN[CH-]C(=O)O | 102.3 |
| [O]B(O)c1cnsn1 | [O-]B(O)c1cnsn1 | 358.2 |